Distorted molecules: computed positions (nm), displacements from the relaxed shape (nm), forces (kJ/mol/nm, ±9) and work on the way back, half of force times distance (kJ/mol); atoms in the order of the SMILES, hydrogens last

C=C[C@@H](C[C@@H](C=C)SC)SC

atom x y z dx dy dz Fx Fy Fz work
C1 0.1756 -0.1267 -0.1103 -0.0002 0.0039 -0.0006 2464 -781 354 1.9
C2 0.0604 -0.1879 -0.1025 0.0055 -0.0010 0.0042 -2845 1143 -1089 10.7
C3 -0.0725 -0.1076 -0.1086 0.0037 0.0070 -0.0088 -1010 -4605 2591 29.4
C4 -0.0703 0.0265 -0.0585 -0.0012 -0.0040 -0.0047 -175 3730 891 9.4
C5 -0.0327 0.0490 0.0881 -0.0084 0.0014 -0.0035 2832 -1257 619 13.9
C6 0.0012 0.1896 0.1240 0.0016 -0.0017 -0.0002 -2416 353 -871 2.1
C7 0.1085 0.2413 0.1787 -0.0044 0.0036 0.0020 3055 -1223 580 8.3
S8 -0.1549 -0.0173 0.1989 -0.0007 0.0030 -0.0012 -438 -448 856 1.0
C9 -0.0604 -0.0150 0.3584 0.0057 0.0008 0.0016 -2040 2952 -1173 5.6
S10 -0.1643 -0.1268 -0.2590 -0.0028 0.0048 0.0014 456 -470 -853 2.4
C11 -0.0501 -0.0457 -0.3742 0.0005 -0.0060 -0.0059 -916 1908 324 6.9
H12 0.1891 -0.0190 -0.1007 -0.0009 0.0045 0.0019 -24 -370 -202 1.0
H13 0.2645 -0.1940 -0.1145 -0.0001 -0.0027 0.0044 -456 997 29 1.3
H14 0.0430 -0.2938 -0.1115 -0.0039 0.0008 0.0036 411 -182 76 0.7
H15 -0.1399 -0.1719 -0.0331 0.0027 -0.0022 -0.0003 979 1285 -1419 -0.1
H16 -0.1703 0.0756 -0.0668 -0.0026 -0.0002 -0.0002 611 -314 -499 0.7
H17 0.0041 0.0864 -0.1140 0.0044 -0.0004 0.0032 -472 48 -54 1.1
H18 0.0606 -0.0111 0.1082 -0.0060 -0.0012 -0.0015 -675 371 -180 -1.9
H19 -0.0845 0.2557 0.1068 -0.0016 -0.0032 0.0029 251 86 -46 0.4
H20 0.2009 0.1717 0.2003 0.0053 0.0004 0.0019 -1758 1511 -332 4.7
H21 0.1188 0.3484 0.1955 -0.0075 0.0058 -0.0036 -28 -370 120 1.2
H22 0.0202 -0.0785 0.3540 -0.0010 0.0021 0.0004 2056 -1029 -231 2.2
H23 -0.0398 0.0960 0.3754 -0.0036 0.0102 -0.0060 133 -1723 180 9.6
H24 -0.1294 -0.0548 0.4292 0.0054 -0.0023 -0.0035 -517 8 628 2.5
H25 -0.0877 -0.0635 -0.4751 -0.0028 -0.0056 -0.0053 94 34 122 0.6
H26 -0.0582 0.0653 -0.3508 -0.0035 -0.0019 -0.0023 233 -1179 -584 -1.4
H27 0.0536 -0.0733 -0.3661 0.0021 0.0025 -0.0081 197 -474 163 1.0

Sum of the work: 115.1 kJ/mol. Energy above the relaxed shape: 116.8 kJ/mol

CC(C)COC(=N)Cc1ccc(C#N)cc1

atom x y z dx dy dz Fx Fy Fz work
C1 -0.1618 0.4121 0.2326 -0.0014 -0.0010 0.0016 -797 218 -1061 0.4
C2 -0.1538 0.2621 0.2248 0.0022 0.0013 -0.0020 -1432 22 2259 3.8
C3 -0.2959 0.2061 0.2170 0.0005 0.0038 -0.0026 673 -1537 640 3.6
C4 -0.0697 0.2194 0.1156 0.0025 0.0018 0.0072 52 -882 -4097 15.5
O5 -0.0593 0.0750 0.1135 0.0009 0.0003 0.0017 -464 148 913 -0.6
C6 0.0079 0.0207 0.0126 -0.0027 0.0012 0.0007 -117 -1280 997 0.3
N7 0.0614 0.0892 -0.0757 -0.0021 -0.0007 0.0036 827 1309 -1483 4.0
C8 0.0130 -0.1306 0.0289 -0.0007 0.0001 -0.0010 -833 557 722 0.0
C9 0.0862 -0.1994 -0.0789 -0.0026 0.0029 -0.0007 1609 -771 478 3.4
C10 0.0223 -0.2443 -0.1918 -0.0011 -0.0003 0.0024 9 -475 -1795 2.1
C11 0.0903 -0.3084 -0.2995 -0.0023 -0.0005 -0.0035 1959 922 3115 7.9
C12 0.2302 -0.3295 -0.2823 0.0005 0.0010 0.0002 -1042 -438 -818 0.6
C13 0.3016 -0.4023 -0.3883 -0.0002 -0.0052 -0.0012 -860 1392 1675 4.5
N14 0.3582 -0.4525 -0.4746 -0.0020 -0.0015 -0.0034 532 -629 -826 -1.3
C15 0.2951 -0.2867 -0.1651 -0.0014 0.0023 0.0022 660 -704 -601 1.9
C16 0.2255 -0.2265 -0.0630 -0.0004 -0.0012 0.0032 -1185 476 -1056 1.7
H17 -0.2190 0.4488 0.3165 -0.0015 0.0012 -0.0005 -122 -137 239 0.1
H18 -0.2107 0.4498 0.1405 -0.0024 -0.0026 -0.0007 193 -80 408 0.3
H19 -0.0652 0.4543 0.2359 -0.0048 -0.0016 -0.0014 1139 639 117 3.3
H20 -0.1106 0.2238 0.3185 -0.0038 -0.0004 0.0012 23 112 -113 0.1
H21 -0.2919 0.0951 0.2156 0.0020 0.0016 -0.0010 -104 616 -10 -0.4
H22 -0.3562 0.2347 0.3026 -0.0007 0.0018 -0.0033 68 153 117 0.1
H23 -0.3461 0.2371 0.1289 0.0012 -0.0006 -0.0009 -423 424 -932 0.0
H24 -0.1161 0.2447 0.0124 0.0024 -0.0024 -0.0016 527 -10 1493 0.6
H25 0.0307 0.2586 0.1090 0.0031 -0.0028 -0.0023 250 311 412 0.5
H26 0.1116 0.0330 -0.1434 -0.0007 0.0028 0.0020 -70 -76 5 0.1
H27 -0.0916 -0.1640 0.0342 -0.0020 0.0013 -0.0005 254 -33 14 0.3
H28 0.0572 -0.1495 0.1276 -0.0007 0.0014 0.0001 -73 -53 -243 0.0
H29 -0.0836 -0.2268 -0.2033 -0.0007 -0.0004 0.0014 -138 21 64 -0.1
H30 0.0423 -0.3421 -0.3846 0.0008 -0.0017 0.0009 -909 -512 -1423 0.6
H31 0.4022 -0.3075 -0.1576 -0.0003 -0.0005 -0.0001 -392 171 116 0.0
H32 0.2789 -0.1905 0.0215 0.0012 0.0025 -0.0016 182 128 672 0.3

Sum of the work: 53.4 kJ/mol. Energy above the relaxed shape: 53.4 kJ/mol